Electron affinities of radicals, calculated (gas phase, 298.15 K, ±0.6 kcal/mol)

| radical | anion | electron affinity (kcal/mol) |
| --- | --- | --- |
| [CH2]C(=O)Nc1cc(F)nc(Br)c1 | [CH2-]C(=O)Nc1cc(F)nc(Br)c1 | 59.6 |
| CC(=O)[N]c1cc(F)nc(Br)c1 | CC(=O)[N-]c1cc(F)nc(Br)c1 | 84.9 |
| [CH2]C(=O)Nc1cc(N)nc(C2CC2)c1 | [CH2-]C(=O)Nc1cc(N)nc(C2CC2)c1 | 48.1 |
| CC(=O)[N]c1cc(N)nc(C2CC2)c1 | CC(=O)[N-]c1cc(N)nc(C2CC2)c1 | 70.2 |
| CC(=O)Nc1cc([NH])nc(C2CC2)c1 | CC(=O)Nc1cc([NH-])nc(C2CC2)c1 | 52.0 |